Computed bond strengths of O=CN1CCC(S)OC1 (gas phase, 298.15 K, machine-learned potential, ±0.02 eV)

bond  radicals formed                          bond dissociation enthalpy (eV)
C-S   O=CN1CC[CH]OC1 + sulfanyl radical, [SH]  3.160
S-H   O=CN1CCC([S])OC1 + hydrogen atom, [H]    3.804
C-H   O=CN1CC[C](S)OC1 + hydrogen atom, [H]    4.089
C-H   O=[C]N1CCC(S)OC1 + hydrogen atom, [H]    4.108
C-N   formyl radical, [CH]=O + SC1CC[N]CO1     4.124
C-H   O=CN1[CH]CC(S)OC1 + hydrogen atom, [H]   4.134
C-H   O=CN1[CH]OC(S)CC1 + hydrogen atom, [H]   4.157
C-H   O=CN1C[CH]C(S)OC1 + hydrogen atom, [H]   4.345